**Proton affinities, calculated (isolated molecules, 298.15 K, machine-learned potential, ±1.9 kJ/mol)**

COc1cccnc1N

ion formed,atom,proton affinity (kJ/mol)
COc1ccc[nH+]c1N,N,965.2
COc1cccnc1[NH3+],N,893.2

COc1cc(C)n[nH]1

ion formed,atom,proton affinity (kJ/mol)
COc1cc(C)[nH+][nH]1,N,939.1
C[OH+]c1cc(C)n[nH]1,O,732.5

COC(=O)C1OCOO1

ion formed,atom,proton affinity (kJ/mol)
COC(=[OH+])C1OCOO1,O,822.9
COC(=O)C1OOC[OH+]1,O,785.7
C[OH+]C(=O)C1OCOO1,O,750.0

CCc1nnon1

ion formed,atom,proton affinity (kJ/mol)
CCc1non[nH+]1,N,764.3
CCc1nno[nH+]1,N,755.3
CCc1n[nH+]on1,N,722.8

C=CCCC(O)CO

ion formed,atom,proton affinity (kJ/mol)
C=CCCC(O)C[OH2+],O,844.9
C=CCCC([OH2+])CO,O,842.4

CN(C)C1=NNCC1

ion formed,atom,proton affinity (kJ/mol)
CN(C)C1=[NH+]NCC1,N,978.3
CN(C)C1=N[NH2+]CC1,N,964.4

Oc1cscc1F

ion formed,atom,proton affinity (kJ/mol)
[OH2+]c1cscc1F,O,711.7

NCCC(=O)OCF

ion formed,atom,proton affinity (kJ/mol)
[NH3+]CCC(=O)OCF,N,926.3